A distorted molecule: calculated positions (Å), relaxed positions (Å), forces (eV/Å, ±0.009) and work on the way back, half of force times distance (eV); atoms in the order of the SMILES, hydrogens last

C=C(C)C(O)(O)Cc1ccc(Cl)cc1

27
positions, relaxed positions, forces, work
C -3.033 1.791 0.529 -3.011 1.813 0.552 0.690 2.854 0.983 0.050
C -1.723 1.767 0.803 -1.708 1.766 0.829 0.259 1.103 0.402 0.007
C -0.939 2.989 1.352 -0.935 2.963 1.296 -0.392 -0.210 -2.294 0.066
C -0.903 0.514 0.559 -0.928 0.480 0.642 -2.887 -0.762 2.812 0.166
O -1.806 -0.632 0.578 -1.753 -0.658 0.639 1.843 0.406 -2.193 -0.023
O -0.026 0.470 1.630 -0.009 0.414 1.706 2.225 -2.499 0.546 0.110
C -0.249 0.494 -0.709 -0.216 0.475 -0.721 3.053 0.156 -3.309 0.069
C 0.738 -0.680 -0.863 0.750 -0.667 -0.864 -0.642 -0.415 -0.238 -0.006
C 2.071 -0.502 -0.634 2.106 -0.487 -0.596 2.933 1.110 1.221 0.083
C 3.092 -1.519 -0.652 3.007 -1.545 -0.688 -6.562 -2.334 -1.788 0.341
C 2.495 -2.801 -1.032 2.539 -2.796 -1.056 3.671 0.866 0.922 0.072
Cl 3.693 -4.233 -1.208 3.647 -4.121 -1.179 -1.588 1.616 0.222 0.130
C 1.145 -3.004 -1.259 1.192 -3.004 -1.330 2.391 -2.365 -0.796 0.084
C 0.317 -1.982 -1.221 0.307 -1.940 -1.231 -4.648 3.608 0.268 0.098
H -3.602 2.749 0.670 -3.564 2.735 0.656 0.580 -1.150 -0.109 0.020
H -3.539 0.948 0.222 -3.546 0.937 0.212 -0.971 -1.524 -0.769 0.016
H -0.094 3.155 0.628 -0.070 3.149 0.659 -0.467 -0.074 0.909 0.009
H -1.571 3.898 1.257 -1.565 3.849 1.288 0.350 -0.631 0.488 0.024
H -0.541 2.808 2.341 -0.554 2.803 2.303 -0.070 0.110 0.070 -0.001
H -2.210 -0.657 1.407 -2.201 -0.677 1.491 -0.889 0.084 2.038 0.081
H 0.593 -0.363 1.562 0.559 -0.347 1.542 -1.882 2.355 -0.093 0.052
H -0.943 0.419 -1.543 -0.988 0.429 -1.488 -0.279 0.252 0.166 0.012
H 0.351 1.456 -0.827 0.313 1.422 -0.829 -0.808 -1.160 0.083 0.035
H 2.395 0.520 -0.327 2.468 0.493 -0.314 -0.166 -0.792 -0.321 0.003
H 4.072 -1.400 -0.424 4.057 -1.400 -0.482 2.630 0.418 0.500 -0.034
H 0.863 -3.969 -1.615 0.849 -3.988 -1.616 -0.350 -0.521 0.060 0.007
H -0.818 -2.033 -1.413 -0.744 -2.097 -1.429 1.977 -0.499 0.219 0.087

Sum of the work: 1.556 eV. Energy above the relaxed shape: 1.551 eV